# Bond strengths (calculated, isolated molecules, 298.15 K, from a machine-learned potential, ±0.5 kcal/mol)

## CN(C)CCO

bond,radicals formed,bond dissociation enthalpy (kcal/mol)
C-N,methyl radical ([CH3]) + C[N]CCO,78.3
C-N,C[N]C + [CH2]CO,81.6
C-C,[CH2]N(C)C + [CH2]O,80.3
C-O,[CH2]CN(C)C + hydroxyl radical ([OH]),96.0
C-H,[CH2]N(C)CCO + hydrogen atom ([H]),93.4
C-H,CN(C)[CH]CO + hydrogen atom ([H]),92.5
C-H,CN(C)C[CH]O + hydrogen atom ([H]),93.4
O-H,CN(C)CC[O] + hydrogen atom ([H]),105.2

## C=CC(OC=CCC#N)[N+](=O)[O-]

bond,radicals formed,bond dissociation enthalpy (kcal/mol)
C-C,vinyl radical ([CH]=C) + N#CCC=CO[CH][N+](=O)[O-],97.9
C-O,C=C[CH][N+](=O)[O-] + N#CCC=C[O],47.9
C-O,C=CC([O])[N+](=O)[O-] + [CH]=CCC#N,101.6
C-C,[CH]=COC(C=C)[N+](=O)[O-] + [CH2]C#N,95.4
C-C,[CH2]C=COC(C=C)[N+](=O)[O-] + [C]#N,104.5
C-H,[CH]=CC(OC=CCC#N)[N+](=O)[O-] + hydrogen atom ([H]),112.2
C-H,C=[C]C(OC=CCC#N)[N+](=O)[O-] + hydrogen atom ([H]),111.9
C-H,C=C[C](OC=CCC#N)[N+](=O)[O-] + hydrogen atom ([H]),84.2
C-H,C=CC(O[C]=CCC#N)[N+](=O)[O-] + hydrogen atom ([H]),110.4
C-H,C=CC(OC=[C]CC#N)[N+](=O)[O-] + hydrogen atom ([H]),112.0
C-H,C=CC(OC=C[CH]C#N)[N+](=O)[O-] + hydrogen atom ([H]),80.9
C-N,C=C[CH]OC=CCC#N + O=[N+][O-],43.2